Conformers (calculated, isolated molecules, atoms numbered as in the SMILES, hydrogens last, machine-learned potential, ±0.004 eV)

C#CN1c2[nH]nnc2C[C@@](B(O)O)([N+](=O)[O-])[C@H]1OCC

| conformer | shape | energy above the lowest (eV) |
| --- | --- | --- |
| 1 | C9-C10-B11-O12 -21°; C10-B11-O12-H25 -2°; C10-B11-O13-H26 -4°; C9-C10-N14-O15 -12°; C10-C17-O18-C19 -170°; hydrogen bond O13-H···O16 2.00 Å | 0.000 |
| 2 | C9-C10-B11-O12 74°; C10-B11-O12-H25 -179°; C10-B11-O13-H26 2°; C9-C10-N14-O15 173°; C10-C17-O18-C19 -165° | 0.030 |
| 3 | C9-C10-B11-O12 56°; C10-B11-O12-H25 178°; C10-B11-O13-H26 -180°; C9-C10-N14-O15 -178°; C10-C17-O18-C19 -168° | 0.069 |
| 4 | C9-C10-B11-O12 74°; C10-B11-O12-H25 2°; C10-B11-O13-H26 2°; C9-C10-N14-O15 148°; C10-C17-O18-C19 -159°; hydrogen bond O12-H···O16 2.17 Å | 0.069 |
| 5 | C9-C10-B11-O12 -124°; C10-B11-O12-H25 -180°; C10-B11-O13-H26 178°; C9-C10-N14-O15 -1°; C10-C17-O18-C19 -163° | 0.107 |

C#CN1c2ncccc2CC[C@@](Br)(OCC)[C@@H]1[P@@](C)CC(=O)OC

| conformer | shape | energy above the lowest (eV) |
| --- | --- | --- |
| 1 | C11-C12-O14-C15 -52°; C12-O14-C15-C16 -164°; C12-C17-P18-C19 48°; C17-P18-C20-C21 58°; P18-C20-C21-O22 -104° | 0.000 |
| 2 | C11-C12-O14-C15 -52°; C12-O14-C15-C16 -162°; C12-C17-P18-C19 71°; C17-P18-C20-C21 -175°; P18-C20-C21-O22 88° | 0.035 |
| 3 | C11-C12-O14-C15 -50°; C12-O14-C15-C16 -163°; C12-C17-P18-C19 76°; C17-P18-C20-C21 -178°; P18-C20-C21-O22 87° | 0.109 |
| 4 | C11-C12-O14-C15 -50°; C12-O14-C15-C16 110°; C12-C17-P18-C19 88°; C17-P18-C20-C21 180°; P18-C20-C21-O22 85° | 0.121 |
| 5 | C11-C12-O14-C15 -51°; C12-O14-C15-C16 -164°; C12-C17-P18-C19 78°; C17-P18-C20-C21 -159°; P18-C20-C21-O22 -65° | 0.151 |